**Bond strengths of CN(C)c1ccsc1 (computed, isolated molecules, 298.15 K, from a machine-learned potential, ±1.9 kJ/mol)**

bond: radicals formed; bond dissociation enthalpy (kJ/mol)
- C-N: [CH3] + C[N]c1ccsc1; 287
- C-N: C[N]C + [c]1ccsc1; 405
- C-H: [CH2]N(C)c1ccsc1 + [H]; 381
- C-H: CN(C)c1[c]csc1 + [H]; 479
- C-H: CN(C)c1c[c]sc1 + [H]; 491
- C-H: CN(C)c1[c]scc1 + [H]; 493